Conformers, calculated (isolated molecules, atoms numbered as in the SMILES, hydrogens last, ±0.4 kJ/mol):

**C=C[C@H](S/C=C/c1ccccc1)[C@@H]1CO1**

| conformer | shape | relative energy (kJ/mol) |
| --- | --- | --- |
| 1 | C1-C2-C3-S4 122°; C2-C3-S4-C5 164°; C3-S4-C5-C6 -152°; C5-C6-C7-C8 9°; C2-C3-C13-C14 -89° | 0.00 |
| 2 | C1-C2-C3-S4 -116°; C2-C3-S4-C5 178°; C3-S4-C5-C6 -164°; C5-C6-C7-C8 6°; C2-C3-C13-C14 -89° | 0.38 |
| 3 | C1-C2-C3-S4 -113°; C2-C3-S4-C5 -52°; C3-S4-C5-C6 142°; C5-C6-C7-C8 -5°; C2-C3-C13-C14 150° | 2.07 |
| 4 | C1-C2-C3-S4 124°; C2-C3-S4-C5 168°; C3-S4-C5-C6 153°; C5-C6-C7-C8 -12°; C2-C3-C13-C14 -88° | 2.38 |
| 5 | C1-C2-C3-S4 4°; C2-C3-S4-C5 74°; C3-S4-C5-C6 155°; C5-C6-C7-C8 -11°; C2-C3-C13-C14 37° | 3.64 |

**C=C[C@H](S/C=C\c1ccccc1)[C@H]1CO1**

| conformer | shape | relative energy (kJ/mol) |
| --- | --- | --- |
| 1 | C1-C2-C3-S4 127°; C2-C3-S4-C5 -59°; C3-S4-C5-C6 -158°; C5-C6-C7-C8 155°; C2-C3-C13-C14 -143° | 0.00 |
| 2 | C1-C2-C3-S4 127°; C2-C3-S4-C5 -57°; C3-S4-C5-C6 -162°; C5-C6-C7-C8 -21°; C2-C3-C13-C14 -144° | 0.03 |
| 3 | C1-C2-C3-S4 -118°; C2-C3-S4-C5 61°; C3-S4-C5-C6 162°; C5-C6-C7-C8 -157°; C2-C3-C13-C14 -151° | 1.31 |
| 4 | C1-C2-C3-S4 -114°; C2-C3-S4-C5 68°; C3-S4-C5-C6 162°; C5-C6-C7-C8 -155°; C2-C3-C13-C14 -28° | 1.56 |
| 5 | C1-C2-C3-S4 -115°; C2-C3-S4-C5 68°; C3-S4-C5-C6 -176°; C5-C6-C7-C8 166°; C2-C3-C13-C14 -28° | 2.53 |

**COc1nc(CN)cs1**

| conformer | shape | relative energy (kJ/mol) |
| --- | --- | --- |
| 1 | C1-O2-C3-N4 0°; N4-C5-C6-N7 -58°; C5-C6-N7-H15 57° | 0.00 |
| 2 | C1-O2-C3-N4 0°; N4-C5-C6-N7 170°; C5-C6-N7-H15 -72° | 2.03 |
| 3 | C1-O2-C3-N4 0°; N4-C5-C6-N7 -59°; C5-C6-N7-H15 171° | 4.33 |
| 4 | C1-O2-C3-N4 0°; N4-C5-C6-N7 -70°; C5-C6-N7-H15 177° | 9.88 |
| 5 | C1-O2-C3-N4 -179°; N4-C5-C6-N7 -57°; C5-C6-N7-H15 -59° | 11.95 |

**COC[P@H]C**

| conformer | shape | relative energy (kJ/mol) |
| --- | --- | --- |
| 1 | C1-O2-C3-P4 -179°; O2-C3-P4-C5 49° | 0.00 |
| 2 | C1-O2-C3-P4 75°; O2-C3-P4-C5 42° | 2.07 |
| 3 | C1-O2-C3-P4 -179°; O2-C3-P4-C5 -75° | 5.43 |
| 4 | C1-O2-C3-P4 -78°; O2-C3-P4-C5 -79° | 5.52 |
| 5 | C1-O2-C3-P4 177°; O2-C3-P4-C5 175° | 8.54 |

**CC(C)(C)COC(=O)c1cnn[nH]1**

| conformer | shape | relative energy (kJ/mol) |
| --- | --- | --- |
| 1 | C1-C2-C5-O6 180°; C2-C5-O6-C7 -180°; C5-O6-C7-O8 0°; O6-C7-C9-C10 0° | 0.00 |
| 2 | C1-C2-C5-O6 59°; C2-C5-O6-C7 105°; C5-O6-C7-O8 2°; O6-C7-C9-C10 0° | 1.09 |
| 3 | C1-C2-C5-O6 180°; C2-C5-O6-C7 180°; C5-O6-C7-O8 0°; O6-C7-C9-C10 -180° | 4.87 |
| 4 | C1-C2-C5-O6 178°; C2-C5-O6-C7 104°; C5-O6-C7-O8 1°; O6-C7-C9-C10 179° | 5.03 |

**CC(=O)NCC(=O)Nc1cccc(C(=O)O)c1**

| conformer | shape | relative energy (kJ/mol) |
| --- | --- | --- |
| 1 | C1-C2-N4-C5 176°; C2-N4-C5-C6 83°; N4-C5-C6-O7 114°; C5-C6-N8-C9 176°; C6-N8-C9-C10 9°; hydrogen bond N8-H···O3 1.93 Å | 0.00 |
| 2 | C1-C2-N4-C5 -179°; C2-N4-C5-C6 -83°; N4-C5-C6-O7 -114°; C5-C6-N8-C9 -176°; C6-N8-C9-C10 -3°; hydrogen bond N8-H···O3 1.93 Å | 0.23 |
| 3 | C1-C2-N4-C5 -179°; C2-N4-C5-C6 -82°; N4-C5-C6-O7 -113°; C5-C6-N8-C9 -177°; C6-N8-C9-C10 176°; hydrogen bond N8-H···O3 1.93 Å | 1.52 |
| 4 | C1-C2-N4-C5 -177°; C2-N4-C5-C6 -83°; N4-C5-C6-O7 -113°; C5-C6-N8-C9 -177°; C6-N8-C9-C10 178°; hydrogen bond N8-H···O3 1.93 Å | 3.08 |
| 5 | C1-C2-N4-C5 -180°; C2-N4-C5-C6 -180°; N4-C5-C6-O7 0°; C5-C6-N8-C9 180°; C6-N8-C9-C10 1° | 9.39 |